# Bond strengths, calculated (gas phase, 298.15 K, machine-learned potential, ±0.03 eV)

## C=C(CCc1ccccc1)c1cnnnc1

{"bond": "C-C", "radicals_formed": "C=[C]c1cnnnc1 + [CH2]Cc1ccccc1", "bond_dissociation_enthalpy_ev": 4.091}
{"bond": "C-C", "radicals_formed": "[CH2]C(=C)c1cnnnc1 + [CH2]c1ccccc1 (benzyl radical)", "bond_dissociation_enthalpy_ev": 2.834}
{"bond": "C-C", "radicals_formed": "[CH2]CC(=C)c1cnnnc1 + [c]1ccccc1 (phenyl radical)", "bond_dissociation_enthalpy_ev": 4.509}
{"bond": "C-C", "radicals_formed": "C=[C]CCc1ccccc1 + [c]1cnnnc1", "bond_dissociation_enthalpy_ev": 4.918}
{"bond": "C-H", "radicals_formed": "[CH]=C(CCc1ccccc1)c1cnnnc1 + [H] (hydrogen atom)", "bond_dissociation_enthalpy_ev": 4.868}
{"bond": "C-H", "radicals_formed": "C=C([CH]Cc1ccccc1)c1cnnnc1 + [H] (hydrogen atom)", "bond_dissociation_enthalpy_ev": 3.817}
{"bond": "C-H", "radicals_formed": "C=C(C[CH]c1ccccc1)c1cnnnc1 + [H] (hydrogen atom)", "bond_dissociation_enthalpy_ev": 3.866}
{"bond": "C-H", "radicals_formed": "C=C(CCc1[c]cccc1)c1cnnnc1 + [H] (hydrogen atom)", "bond_dissociation_enthalpy_ev": 4.866}
{"bond": "C-H", "radicals_formed": "C=C(CCc1c[c]ccc1)c1cnnnc1 + [H] (hydrogen atom)", "bond_dissociation_enthalpy_ev": 4.887}
{"bond": "C-H", "radicals_formed": "C=C(CCc1cc[c]cc1)c1cnnnc1 + [H] (hydrogen atom)", "bond_dissociation_enthalpy_ev": 4.906}
{"bond": "C-H", "radicals_formed": "C=C(CCc1ccccc1)c1[c]nnnc1 + [H] (hydrogen atom)", "bond_dissociation_enthalpy_ev": 4.605}

## C=C(CN)c1n[nH]c(F)n1

{"bond": "C-C", "radicals_formed": "C=[C]c1n[nH]c(F)n1 + [CH2]N", "bond_dissociation_enthalpy_ev": 4.163}
{"bond": "C-N", "radicals_formed": "[CH2]C(=C)c1n[nH]c(F)n1 + [NH2] (amino radical)", "bond_dissociation_enthalpy_ev": 3.188}
{"bond": "C-C", "radicals_formed": "C=[C]CN + Fc1n[c]n[nH]1", "bond_dissociation_enthalpy_ev": 5.361}
{"bond": "C-F", "radicals_formed": "C=C(CN)c1n[c][nH]n1 + [F] (fluorine atom)", "bond_dissociation_enthalpy_ev": 5.617}
{"bond": "C-H", "radicals_formed": "[CH]=C(CN)c1n[nH]c(F)n1 + [H] (hydrogen atom)", "bond_dissociation_enthalpy_ev": 4.913}
{"bond": "C-H", "radicals_formed": "C=C([CH]N)c1n[nH]c(F)n1 + [H] (hydrogen atom)", "bond_dissociation_enthalpy_ev": 3.420}
{"bond": "N-H", "radicals_formed": "C=C(C[NH])c1n[nH]c(F)n1 + [H] (hydrogen atom)", "bond_dissociation_enthalpy_ev": 4.382}
{"bond": "N-H", "radicals_formed": "C=C(CN)C1=N[N]C(F)=N1 + [H] (hydrogen atom)", "bond_dissociation_enthalpy_ev": 4.185}

## C=C(Cl)N(c1c(O)cc(SC)nc1N)C(C)(C)CC(N)=O

{"bond": "C-Cl", "radicals_formed": "C=[C]N(c1c(O)cc(SC)nc1N)C(C)(C)CC(N)=O + [Cl] (chlorine atom)", "bond_dissociation_enthalpy_ev": 3.697}
{"bond": "C-N", "radicals_formed": "C=[C]Cl + CSc1cc(O)c([N]C(C)(C)CC(N)=O)c(N)n1", "bond_dissociation_enthalpy_ev": 3.609}
{"bond": "C-N", "radicals_formed": "C=C(Cl)[N]C(C)(C)CC(N)=O + CSc1cc(O)[c]c(N)n1", "bond_dissociation_enthalpy_ev": 3.646}
{"bond": "C-O", "radicals_formed": "C=C(Cl)N(c1[c]cc(SC)nc1N)C(C)(C)CC(N)=O + [OH] (hydroxyl radical)", "bond_dissociation_enthalpy_ev": 4.893}
{"bond": "C-S", "radicals_formed": "C=C(Cl)N(c1c(O)c[c]nc1N)C(C)(C)CC(N)=O + C[S]", "bond_dissociation_enthalpy_ev": 3.558}
{"bond": "C-S", "radicals_formed": "C=C(Cl)N(c1c(O)cc([S])nc1N)C(C)(C)CC(N)=O + [CH3] (methyl radical)", "bond_dissociation_enthalpy_ev": 3.099}
{"bond": "C-N", "radicals_formed": "C=C(Cl)N(c1[c]nc(SC)cc1O)C(C)(C)CC(N)=O + [NH2] (amino radical)", "bond_dissociation_enthalpy_ev": 4.553}
{"bond": "C-N", "radicals_formed": "C=C(Cl)[N]c1c(O)cc(SC)nc1N + C[C](C)CC(N)=O", "bond_dissociation_enthalpy_ev": 2.540}
{"bond": "C-C", "radicals_formed": "C=C(Cl)N([C](C)CC(N)=O)c1c(O)cc(SC)nc1N + [CH3] (methyl radical)", "bond_dissociation_enthalpy_ev": 3.455}
{"bond": "C-C", "radicals_formed": "C=C(Cl)N([C](C)C)c1c(O)cc(SC)nc1N + [CH2]C(N)=O", "bond_dissociation_enthalpy_ev": 3.261}
{"bond": "C-C", "radicals_formed": "[CH2]C(C)(C)N(C(=C)Cl)c1c(O)cc(SC)nc1N + N[C]=O", "bond_dissociation_enthalpy_ev": 3.756}
{"bond": "C-N", "radicals_formed": "C=C(Cl)N(c1c(O)cc(SC)nc1N)C(C)(C)C[C]=O + [NH2] (amino radical)", "bond_dissociation_enthalpy_ev": 4.395}
{"bond": "C-H", "radicals_formed": "[CH]=C(Cl)N(c1c(O)cc(SC)nc1N)C(C)(C)CC(N)=O + [H] (hydrogen atom)", "bond_dissociation_enthalpy_ev": 4.915}
{"bond": "O-H", "radicals_formed": "C=C(Cl)N(c1c([O])cc(SC)nc1N)C(C)(C)CC(N)=O + [H] (hydrogen atom)", "bond_dissociation_enthalpy_ev": 3.935}
{"bond": "C-H", "radicals_formed": "C=C(Cl)N(c1c(O)[c]c(SC)nc1N)C(C)(C)CC(N)=O + [H] (hydrogen atom)", "bond_dissociation_enthalpy_ev": 4.983}
{"bond": "C-H", "radicals_formed": "[CH2]Sc1cc(O)c(N(C(=C)Cl)C(C)(C)CC(N)=O)c(N)n1 + [H] (hydrogen atom)", "bond_dissociation_enthalpy_ev": 4.074}
{"bond": "N-H", "radicals_formed": "C=C(Cl)N(c1c(O)cc(SC)nc1[NH])C(C)(C)CC(N)=O + [H] (hydrogen atom)", "bond_dissociation_enthalpy_ev": 4.187}
{"bond": "C-H", "radicals_formed": "[CH2]C(C)(CC(N)=O)N(C(=C)Cl)c1c(O)cc(SC)nc1N + [H] (hydrogen atom)", "bond_dissociation_enthalpy_ev": 4.461}
{"bond": "C-H", "radicals_formed": "C=C(Cl)N(c1c(O)cc(SC)nc1N)C(C)(C)[CH]C(N)=O + [H] (hydrogen atom)", "bond_dissociation_enthalpy_ev": 3.867}
{"bond": "N-H", "radicals_formed": "C=C(Cl)N(c1c(O)cc(SC)nc1N)C(C)(C)CC([NH])=O + [H] (hydrogen atom)", "bond_dissociation_enthalpy_ev": 4.897}